**Bond strengths, computed (gas phase, 298.15 K, from a machine-learned potential, ±0.5 kcal/mol)**

CC(=O)CCC#CC(N)=O:

bond: radicals formed | bond dissociation enthalpy (kcal/mol)
- C-C: [CH2]CC(C)=O + [C]#CC(N)=O | 125.7
- C-C: [C]#CCCC(C)=O + N[C]=O | 118.8
- N-H: CC(=O)CCC#CC([NH])=O + [H] | 113.0
- C-N: CC(=O)CCC#C[C]=O + [NH2] | 97.0
- C-H: [CH2]C(=O)CCC#CC(N)=O + [H] | 96.4
- C-H: CC(=O)[CH]CC#CC(N)=O + [H] | 93.6
- C-H: CC(=O)C[CH]C#CC(N)=O + [H] | 88.6
- C-C: [CH3] + NC(=O)C#CCC[C]=O | 85.4
- C-C: C[C]=O + [CH2]CC#CC(N)=O | 85.2
- C-C: [CH2]C(C)=O + [CH2]C#CC(N)=O | 73.3

CC(=O)CCC#CCC(=O)O:

- C-C: [CH2]CC(C)=O + [C]#CCC(=O)O | 126.3
- C-C: [C]#CCCC(C)=O + [CH2]C(=O)O | 119.0
- O-H: CC(=O)CCC#CCC([O])=O + [H] | 109.7
- C-O: CC(=O)CCC#CC[C]=O + [OH] | 109.3
- C-H: [CH2]C(=O)CCC#CCC(=O)O + [H] | 96.1
- C-H: CC(=O)[CH]CC#CCC(=O)O + [H] | 93.9
- C-H: CC(=O)C[CH]C#CCC(=O)O + [H] | 89.8
- C-C: C[C]=O + [CH2]CC#CCC(=O)O | 85.5
- C-C: [CH3] + O=[C]CCC#CCC(=O)O | 85.2
- C-H: CC(=O)CCC#C[CH]C(=O)O + [H] | 84.4
- C-C: [CH2]C#CCCC(C)=O + O=[C]O | 79.7
- C-C: [CH2]C(C)=O + [CH2]C#CCC(=O)O | 74.3

CC(=O)NC#CCC(N)=O:

- C-N: CC([NH])=O + [C]#CCC(N)=O | 127.2
- N-H: CC(=O)NC#CCC([NH])=O + [H] | 115.0
- C-C: [C]#CNC(C)=O + [CH2]C(N)=O | 111.5
- C-N: CC(=O)NC#CC[C]=O + [NH2] | 102.0
- C-H: [CH2]C(=O)NC#CCC(N)=O + [H] | 98.0
- N-H: CC(=O)[N]C#CCC(N)=O + [H] | 92.1
- C-C: [CH3] + NC(=O)CC#CN[C]=O | 91.9
- C-H: CC(=O)NC#C[CH]C(N)=O + [H] | 85.1
- C-N: C[C]=O + [NH]C#CCC(N)=O | 79.0
- C-C: [CH2]C#CNC(C)=O + N[C]=O | 76.2

CC(=O)NC#CCCN:

- C-N: CC([NH])=O + [C]#CCCN | 125.3
- C-C: [C]#CNC(C)=O + [CH2]CN | 114.4
- N-H: CC(=O)NC#CCC[NH] + [H] | 100.3
- C-H: [CH2]C(=O)NC#CCCN + [H] | 98.4
- C-H: CC(=O)NC#CC[CH]N + [H] | 92.5
- N-H: CC(=O)[N]C#CCCN + [H] | 92.2
- C-C: [CH3] + NCCC#CN[C]=O | 91.3
- C-H: CC(=O)NC#C[CH]CN + [H] | 88.8
- C-N: [CH2]CC#CNC(C)=O + [NH2] | 87.3
- C-N: C[C]=O + [NH]C#CCCN | 77.9
- C-C: [CH2]C#CNC(C)=O + [CH2]N | 70.6

CC(=O)NC#CCc1ccco1:

- C-N: CC([NH])=O + [C]#CCc1ccco1 | 125.5
- C-H: CC(=O)NC#CCc1[c]cco1 + [H] | 120.1
- C-H: CC(=O)NC#CCc1cc[c]o1 + [H] | 120.0
- C-H: CC(=O)NC#CCc1c[c]co1 + [H] | 119.9
- C-H: [CH2]C(=O)NC#CCc1ccco1 + [H] | 98.4
- C-C: [CH2]C#CNC(C)=O + [c]1ccco1 | 97.8
- C-C: [C]#CNC(C)=O + [CH2]c1ccco1 | 96.3
- N-H: CC(=O)[N]C#CCc1ccco1 + [H] | 92.2
- C-C: [CH3] + O=[C]NC#CCc1ccco1 | 91.1
- C-N: C[C]=O + [NH]C#CCc1ccco1 | 77.6
- C-H: CC(=O)NC#C[CH]c1ccco1 + [H] | 76.3

CC(=O)NCC#CCO:

- C-C: [C]#CCNC(C)=O + [CH2]O | 120.0
- C-C: [CH2]NC(C)=O + [C]#CCO | 116.5
- N-H: CC(=O)[N]CC#CCO + [H] | 108.4
- O-H: CC(=O)NCC#CC[O] + [H] | 106.4
- C-H: [CH2]C(=O)NCC#CCO + [H] | 98.6
- C-N: C[C]=O + [NH]CC#CCO | 96.5
- C-C: [CH3] + O=[C]NCC#CCO | 88.8
- C-H: CC(=O)NCC#C[CH]O + [H] | 83.7
- C-N: CC([NH])=O + [CH2]C#CCO | 82.4
- C-H: CC(=O)N[CH]C#CCO + [H] | 81.8
- C-O: [CH2]C#CCNC(C)=O + [OH] | 80.9